Calculated positions (Å) and forces (eV/Å, ±0.009), a distorted molecule. Atoms in the order of the SMILES, hydrogens last

CC(=O)C1=C[C@@H](B(O)O)C1:

Energy above the relaxed shape: 1.348 eV

atom,x (Å),y (Å),z (Å),Fx (eV/Å),Fy (eV/Å),Fz (eV/Å)
C1,2.043,-0.279,2.403,-0.601,0.128,0.410
C2,0.617,0.147,2.168,-4.474,0.933,4.726
O3,-0.331,0.337,3.263,5.434,-1.083,-6.343
C4,0.199,0.362,0.778,-0.516,0.040,1.316
C5,0.812,0.264,-0.417,0.143,-0.029,-0.152
C6,-0.425,0.610,-1.214,0.036,-0.013,0.080
B7,-1.046,-0.514,-2.123,-0.040,-0.046,-0.055
O8,-0.543,-1.774,-2.058,0.018,0.020,0.016
O9,-2.111,-0.295,-2.955,0.034,0.008,0.024
C10,-1.137,0.749,0.196,-0.038,0.029,-0.038
H11,2.208,-1.265,1.966,-0.062,-0.004,0.005
H12,2.241,-0.314,3.469,0.042,-0.022,0.006
H13,2.731,0.413,1.919,-0.055,0.055,-0.011
H14,1.815,-0.001,-0.720,0.018,0.000,0.002
H15,-0.359,1.566,-1.740,0.017,0.009,-0.008
H16,-1.030,-2.382,-2.619,-0.005,-0.005,-0.004
H17,-2.420,0.611,-2.950,-0.009,0.006,-0.002
H18,-1.478,1.755,0.434,0.027,-0.026,0.009
H19,-1.946,0.043,0.382,0.031,0.001,0.017